Conformers, calculated (gas phase, atoms numbered as in the SMILES, hydrogens last, from a machine-learned potential, ±0.4 kJ/mol):

**O=C(O)c1ccc(C(F)(F)F)nc1**

conformer: shape, energy above the lowest (kJ/mol)
- 1: O1-C2-O3-H14 0°; O1-C2-C4-C5 2°; C6-C7-C8-F9 -121°, 0.0
- 2: O1-C2-O3-H14 0°; O1-C2-C4-C5 179°; C6-C7-C8-F9 -120°, 1.0
- 3: O1-C2-O3-H14 -173°; O1-C2-C4-C5 16°; C6-C7-C8-F9 121°, 27.9

**O=C(O)c1ccc(Cc2ccccc2)cn1**

- 1: O1-C2-O3-H17 180°; O1-C2-C4-C5 0°; C6-C7-C8-C9 -48°; C7-C8-C9-C10 115°; hydrogen bond O3-H···N16 1.98 Å, 0.0
- 2: O1-C2-O3-H17 -180°; O1-C2-C4-C5 -1°; C6-C7-C8-C9 -59°; C7-C8-C9-C10 -67°; hydrogen bond O3-H···N16 1.98 Å, 0.2
- 3: O1-C2-O3-H17 -180°; O1-C2-C4-C5 0°; C6-C7-C8-C9 -8°; C7-C8-C9-C10 -84°; hydrogen bond O3-H···N16 1.98 Å, 0.8
- 4: O1-C2-O3-H17 180°; O1-C2-C4-C5 0°; C6-C7-C8-C9 -135°; C7-C8-C9-C10 71°; hydrogen bond O3-H···N16 1.98 Å, 1.5